Computed bond strengths (isolated molecules, 298.15 K, some bonds left out, ±2 kJ/mol):

Nc1ccc([N+](=O)[O-])o1:

| bond | radicals formed | bond dissociation enthalpy (kJ/mol) |
| --- | --- | --- |
| C-N | [NH2] + O=[N+]([O-])c1cc[c]o1 | 478.9 |
| N-H | [NH]c1ccc([N+](=O)[O-])o1 + [H] | 340.7 |
| C-H | Nc1[c]cc([N+](=O)[O-])o1 + [H] | 507.5 |
| C-H | Nc1c[c]c([N+](=O)[O-])o1 + [H] | 509.3 |
| C-N | Nc1cc[c]o1 + O=[N+][O-] | 329.5 |

NS(=O)(=O)c1cc2cncnc2c(Cc2ccsn2)c1S:

| bond | radicals formed | bond dissociation enthalpy (kJ/mol) |
| --- | --- | --- |
| N-S | [NH2] + O=[S](=O)c1cc2cncnc2c(Cc2ccsn2)c1S | 330.2 |
| C-S | N[S](=O)=O + Sc1[c]cc2cncnc2c1Cc1ccsn1 | 351.6 |
| C-C | NS(=O)(=O)c1cc2cncnc2[c]c1S + [CH2]c1ccsn1 | 414.7 |
| C-C | [CH2]c1c(S)c(S(N)(=O)=O)cc2cncnc12 + [c]1ccsn1 | 388.8 |
| C-S | NS(=O)(=O)c1[c]c(Cc2ccsn2)c2ncncc2c1 + [SH] | 380.5 |
| N-H | [NH]S(=O)(=O)c1cc2cncnc2c(Cc2ccsn2)c1S + [H] | 456.5 |
| C-H | NS(=O)(=O)c1[c]c2cncnc2c(Cc2ccsn2)c1S + [H] | 482.0 |
| C-H | NS(=O)(=O)c1cc2[c]ncnc2c(Cc2ccsn2)c1S + [H] | 445.1 |
| C-H | NS(=O)(=O)c1cc2cn[c]nc2c(Cc2ccsn2)c1S + [H] | 455.0 |
| C-H | NS(=O)(=O)c1cc2cncnc2c([CH]c2ccsn2)c1S + [H] | 382.1 |
| C-H | NS(=O)(=O)c1cc2cncnc2c(Cc2[c]csn2)c1S + [H] | 492.3 |
| C-H | NS(=O)(=O)c1cc2cncnc2c(Cc2c[c]sn2)c1S + [H] | 490.3 |
| S-H | NS(=O)(=O)c1cc2cncnc2c(Cc2ccsn2)c1[S] + [H] | 355.8 |

CCNc1cccc(CN)c1:

| bond | radicals formed | bond dissociation enthalpy (kJ/mol) |
| --- | --- | --- |
| C-C | [CH3] + [CH2]Nc1cccc(CN)c1 | 338.9 |
| C-N | [CH2]C + [NH]c1cccc(CN)c1 | 303.6 |
| C-N | CC[NH] + NCc1c[c]ccc1 | 420.1 |
| C-C | CCNc1c[c]ccc1 + [CH2]N | 397.0 |
| C-N | [CH2]c1cccc(NCC)c1 + [NH2] | 307.9 |
| C-H | [CH2]CNc1cccc(CN)c1 + [H] | 426.4 |
| C-H | C[CH]Nc1cccc(CN)c1 + [H] | 379.4 |
| N-H | CC[N]c1cccc(CN)c1 + [H] | 370.3 |
| C-H | CCNc1[c]ccc(CN)c1 + [H] | 472.3 |
| C-H | CCNc1c[c]cc(CN)c1 + [H] | 469.3 |
| C-H | CCNc1cc[c]c(CN)c1 + [H] | 474.7 |
| C-H | CCNc1cccc([CH]N)c1 + [H] | 336.3 |
| N-H | CCNc1cccc(C[NH])c1 + [H] | 419.2 |
| C-H | CCNc1[c]c(CN)ccc1 + [H] | 470.3 |

CSC1CC(C=O)CCC1=O:

| bond | radicals formed | bond dissociation enthalpy (kJ/mol) |
| --- | --- | --- |
| C-S | [CH3] + O=CC1CCC(=O)C([S])C1 | 316.0 |
| C-S | C[S] + O=CC1C[CH]C(=O)CC1 | 274.2 |
| C-C | CSC1C[CH]CCC1=O + [CH]=O | 345.4 |
| C-H | [CH2]SC1CC(C=O)CCC1=O + [H] | 395.6 |
| C-H | CS[C]1CC(C=O)CCC1=O + [H] | 348.0 |
| C-H | CSC1[CH]C(C=O)CCC1=O + [H] | 410.6 |
| C-H | CSC1C[C](C=O)CCC1=O + [H] | 366.4 |
| C-H | CSC1CC([C]=O)CCC1=O + [H] | 374.9 |
| C-H | CSC1CC(C=O)[CH]CC1=O + [H] | 413.9 |
| C-H | CSC1CC(C=O)C[CH]C1=O + [H] | 381.8 |

NC1CC(Cc2ccccc2)CCC1C(=O)O:

| bond | radicals formed | bond dissociation enthalpy (kJ/mol) |
| --- | --- | --- |
| C-N | [NH2] + O=C(O)C1[CH]CC(Cc2ccccc2)CC1 | 372.3 |
| C-C | NC1C[CH]CCC1C(=O)O + [CH2]c1ccccc1 | 326.3 |
| C-C | [CH2]C1CCC(C(=O)O)C(N)C1 + [c]1ccccc1 | 439.9 |
| C-C | NC1[CH]CCC(Cc2ccccc2)C1 + O=[C]O | 395.1 |
| C-O | NC1CC(Cc2ccccc2)CCC1[C]=O + [OH] | 460.2 |
| N-H | [NH]C1CC(Cc2ccccc2)CCC1C(=O)O + [H] | 427.3 |
| C-H | N[C]1CC(Cc2ccccc2)CCC1C(=O)O + [H] | 391.1 |
| C-H | NC1[CH]C(Cc2ccccc2)CCC1C(=O)O + [H] | 425.0 |
| C-H | NC1C[C](Cc2ccccc2)CCC1C(=O)O + [H] | 409.7 |
| C-H | NC1CC([CH]c2ccccc2)CCC1C(=O)O + [H] | 388.0 |
| C-H | NC1CC(Cc2[c]cccc2)CCC1C(=O)O + [H] | 477.5 |
| C-H | NC1CC(Cc2c[c]ccc2)CCC1C(=O)O + [H] | 478.9 |
| C-H | NC1CC(Cc2cc[c]cc2)CCC1C(=O)O + [H] | 480.8 |
| C-H | NC1CC(Cc2ccccc2)[CH]CC1C(=O)O + [H] | 421.0 |
| C-H | NC1CC(Cc2ccccc2)C[CH]C1C(=O)O + [H] | 425.6 |
| C-H | NC1CC(Cc2ccccc2)CC[C]1C(=O)O + [H] | 394.2 |
| O-H | NC1CC(Cc2ccccc2)CCC1C([O])=O + [H] | 465.0 |

CN(C)C1CCN(c2ccccc2)CC1:

| bond | radicals formed | bond dissociation enthalpy (kJ/mol) |
| --- | --- | --- |
| C-N | [CH3] + C[N]C1CCN(c2ccccc2)CC1 | 302.5 |
| C-N | C[N]C + [CH]1CCN(c2ccccc2)CC1 | 306.5 |
| C-N | CN(C)C1CC[N]CC1 + [c]1ccccc1 | 380.6 |
| C-H | [CH2]N(C)C1CCN(c2ccccc2)CC1 + [H] | 370.0 |
| C-H | CN(C)[C]1CCN(c2ccccc2)CC1 + [H] | 377.7 |
| C-H | CN(C)C1[CH]CN(c2ccccc2)CC1 + [H] | 400.1 |
| C-H | CN(C)C1C[CH]N(c2ccccc2)CC1 + [H] | 357.5 |
| C-H | CN(C)C1CCN(c2[c]cccc2)CC1 + [H] | 447.0 |
| C-H | CN(C)C1CCN(c2c[c]ccc2)CC1 + [H] | 448.9 |
| C-H | CN(C)C1CCN(c2cc[c]cc2)CC1 + [H] | 455.4 |

O=C(CCO)OO:

| bond | radicals formed | bond dissociation enthalpy (kJ/mol) |
| --- | --- | --- |
| C-C | [CH2]C(=O)OO + [CH2]O | 354.2 |
| C-O | [CH2]CC(=O)OO + [OH] | 401.4 |
| C-O | O=[C]CCO + [O]O | 346.8 |
| O-O | [O]C(=O)CCO + [OH] | 196.1 |
| C-H | O=C([CH]CO)OO + [H] | 403.5 |
| C-H | O=C(C[CH]O)OO + [H] | 397.6 |
| O-H | [O]CCC(=O)OO + [H] | 449.4 |
| O-H | [O]OC(=O)CCO + [H] | 404.8 |

N#Cc1ccc(CC(C=O)c2cccs2)cc1:

| bond | radicals formed | bond dissociation enthalpy (kJ/mol) |
| --- | --- | --- |
| C-C | [C]#N + O=CC(Cc1cc[c]cc1)c1cccs1 | 562.1 |
| C-C | N#Cc1cc[c]cc1 + [CH2]C(C=O)c1cccs1 | 440.8 |
| C-C | [CH2]c1ccc(C#N)cc1 + O=C[CH]c1cccs1 | 236.7 |
| C-C | N#Cc1ccc(C[CH]c2cccs2)cc1 + [CH]=O | 285.9 |
| C-C | N#Cc1ccc(C[CH]C=O)cc1 + [c]1cccs1 | 412.7 |
| C-H | N#Cc1[c]cc(CC(C=O)c2cccs2)cc1 + [H] | 478.7 |
| C-H | N#Cc1c[c]c(CC(C=O)c2cccs2)cc1 + [H] | 473.4 |
| C-H | N#Cc1ccc([CH]C(C=O)c2cccs2)cc1 + [H] | 371.2 |
| C-H | N#Cc1ccc(C[C](C=O)c2cccs2)cc1 + [H] | 323.4 |
| C-H | N#Cc1ccc(CC([C]=O)c2cccs2)cc1 + [H] | 378.2 |
| C-H | N#Cc1ccc(CC(C=O)c2[c]ccs2)cc1 + [H] | 483.9 |
| C-H | N#Cc1ccc(CC(C=O)c2c[c]cs2)cc1 + [H] | 484.0 |
| C-H | N#Cc1ccc(CC(C=O)c2cc[c]s2)cc1 + [H] | 492.9 |